**Computed conformers (gas phase, atoms numbered as in the SMILES, hydrogens last, ±0.1 kcal/mol)**

N#CC/C=C\[C@@H](F)C=O

| conformer | shape | ΔE (kcal/mol) |
| --- | --- | --- |
| 1 | C2-C3-C4-C5 -132°; C4-C5-C6-F7 161°; C5-C6-C8-O9 72° | 0.00 |
| 2 | C2-C3-C4-C5 -31°; C4-C5-C6-F7 172°; C5-C6-C8-O9 42° | 0.00 |
| 3 | C2-C3-C4-C5 133°; C4-C5-C6-F7 162°; C5-C6-C8-O9 82° | 0.81 |
| 4 | C2-C3-C4-C5 140°; C4-C5-C6-F7 21°; C5-C6-C8-O9 49° | 1.02 |
| 5 | C2-C3-C4-C5 -103°; C4-C5-C6-F7 6°; C5-C6-C8-O9 63° | 1.28 |

N#Cc1ccc([C@@H](C=O)/C=C/B(O)O)cc1

| conformer | shape | ΔE (kcal/mol) |
| --- | --- | --- |
| 1 | C5-C6-C7-C8 -52°; C6-C7-C8-O9 123°; C6-C7-C10-C11 9°; C10-C11-B12-O13 176°; C11-B12-O13-H23 -1° | 0.00 |
| 2 | C5-C6-C7-C8 -56°; C6-C7-C8-O9 115°; C6-C7-C10-C11 116°; C10-C11-B12-O13 -177°; C11-B12-O13-H23 180° | 2.39 |
| 3 | C5-C6-C7-C8 108°; C6-C7-C8-O9 -118°; C6-C7-C10-C11 125°; C10-C11-B12-O13 -179°; C11-B12-O13-H23 180° | 2.71 |
| 4 | C5-C6-C7-C8 128°; C6-C7-C8-O9 110°; C6-C7-C10-C11 116°; C10-C11-B12-O13 -160°; C11-B12-O13-H23 2° | 3.04 |
| 5 | C5-C6-C7-C8 112°; C6-C7-C8-O9 -122°; C6-C7-C10-C11 137°; C10-C11-B12-O13 -150°; C11-B12-O13-H23 2° | 3.85 |

N#Cc1ccc([C@@H](C=O)/C=C/C(=O)O)cc1

| conformer | shape | ΔE (kcal/mol) |
| --- | --- | --- |
| 1 | C5-C6-C7-C8 126°; C6-C7-C8-O9 125°; C6-C7-C10-C11 11°; C10-C11-C12-O13 179°; C11-C12-O14-H23 180° | 0.00 |
| 2 | C5-C6-C7-C8 -53°; C6-C7-C8-O9 115°; C6-C7-C10-C11 114°; C10-C11-C12-O13 2°; C11-C12-O14-H23 -180° | 0.13 |
| 3 | C5-C6-C7-C8 130°; C6-C7-C8-O9 112°; C6-C7-C10-C11 114°; C10-C11-C12-O13 -179°; C11-C12-O14-H23 -180° | 0.22 |
| 4 | C5-C6-C7-C8 121°; C6-C7-C8-O9 -150°; C6-C7-C10-C11 4°; C10-C11-C12-O13 1°; C11-C12-O14-H23 180° | 0.81 |